Conformers (computed, gas phase, atoms numbered as in the SMILES, hydrogens last, ±0.4 kJ/mol)

CCC/C=C\c1ccncc1:

conformer,shape,ΔE (kJ/mol)
1,C1-C2-C3-C4 -179°; C2-C3-C4-C5 -110°; C4-C5-C6-C7 -141°,0.00
2,C1-C2-C3-C4 179°; C2-C3-C4-C5 136°; C4-C5-C6-C7 39°,0.60
3,C1-C2-C3-C4 65°; C2-C3-C4-C5 -134°; C4-C5-C6-C7 142°,0.72
4,C1-C2-C3-C4 -60°; C2-C3-C4-C5 -107°; C4-C5-C6-C7 39°,2.46

CP(C)c1ccc2c([C@@H](C#N)Cc3c[nH]cn3)[nH]cc2c1:

conformer,shape,ΔE (kJ/mol)
1,C1-P2-C4-C5 -173°; C7-C8-C9-C10 96°; C8-C9-C12-C13 -83°; C9-C12-C13-C14 -113°; hydrogen bond N18-H···N17 1.90 Å,0.00
2,C1-P2-C4-C5 139°; C7-C8-C9-C10 97°; C8-C9-C12-C13 -83°; C9-C12-C13-C14 -113°; hydrogen bond N18-H···N17 1.90 Å,2.91
3,C1-P2-C4-C5 50°; C7-C8-C9-C10 156°; C8-C9-C12-C13 65°; C9-C12-C13-C14 -106°,4.53
4,C1-P2-C4-C5 21°; C7-C8-C9-C10 100°; C8-C9-C12-C13 -84°; C9-C12-C13-C14 -116°; hydrogen bond N18-H···N17 1.90 Å,5.71
5,C1-P2-C4-C5 51°; C7-C8-C9-C10 1°; C8-C9-C12-C13 92°; C9-C12-C13-C14 126°; hydrogen bond N18-H···N17 1.92 Å,5.85

OCc1cccnc1-c1ccccc1:

conformer,shape,ΔE (kJ/mol)
1,H15-O1-C2-C3 -66°; O1-C2-C3-C4 -28°; N7-C8-C9-C10 42°,0.00
2,H15-O1-C2-C3 -178°; O1-C2-C3-C4 85°; N7-C8-C9-C10 41°,1.38

O=C=C(CO)c1ccc([N+](=O)[O-])cc1:

conformer,shape,ΔE (kJ/mol)
1,C2-C3-C4-O5 -113°; C3-C4-O5-H17 58°; C2-C3-C6-C7 -8°; C8-C9-N10-O11 -178°,0.00
2,C2-C3-C4-O5 -103°; C3-C4-O5-H17 -51°; C2-C3-C6-C7 1°; C8-C9-N10-O11 179°,5.01
3,C2-C3-C4-O5 -105°; C3-C4-O5-H17 -179°; C2-C3-C6-C7 168°; C8-C9-N10-O11 1°,5.34